Calculated positions (Å), relaxed molecules. Atoms in no particular order

atom	x (Å)	y (Å)	z (Å)
C1	1.648	-0.920	0.337
H2	3.199	-3.586	1.224
O3	2.540	-0.160	0.053
O4	-1.813	2.195	-0.665
C5	0.201	-0.602	0.261
C6	-0.196	0.599	-0.157
C7	3.211	-2.563	0.867
C8	-1.638	0.918	-0.234
H9	3.735	-1.915	1.564
Cl10	-3.787	2.106	-2.400
H11	-0.512	-1.361	0.551
H12	3.688	-2.499	-0.108
H13	0.519	1.355	-0.447
H14	-3.782	2.147	-0.061
C15	-3.150	2.598	-0.818
O16	1.836	-2.173	0.768
O17	-2.541	0.180	0.047
H18	-3.154	3.678	-0.783

Bonds of each atom but hydrogen, with their lengths:
C1: O3 1.206, C5 1.483, O16 1.338
O3: C1 1.206
O4: C8 1.359, C15 1.405
C5: C1 1.483, C6 1.332, H11 1.081
C6: C5 1.332, C8 1.479, H13 1.080
C7: H2 1.084, H9 1.086, H12 1.087, O16 1.433
C8: O4 1.359, C6 1.479, O17 1.200
Cl10: C15 1.775
C15: O4 1.405, Cl10 1.775, H14 1.084, H18 1.081
O16: C1 1.338, C7 1.433
O17: C8 1.200

Double bonds: C1=O3, C5=C6, C8=O17

C5=C6 E: C1 and C8 on opposite sides

SMILES: COC(=O)/C=C/C(=O)OCCl

Atoms in the order of the SMILES: C7, O16, C1, O3, C5, C6, C8, O17, O4, C15, Cl10

---

atom	x (Å)	y (Å)	z (Å)
H1	-3.050	1.786	-0.096
C2	-0.961	0.399	0.651
O3	-0.504	1.493	0.438
C4	2.223	-0.581	-1.387
C5	2.068	-1.273	-0.038
C6	-0.174	-0.893	0.617
H7	-0.340	-1.337	-0.370
H8	-4.088	0.954	1.098
H9	3.046	-1.277	0.439
O10	1.182	-0.625	0.851
H11	-2.769	2.031	1.637
H12	-0.574	-1.576	1.367
H13	1.778	-2.308	-0.225
O14	2.819	-1.141	-2.289
H15	1.206	1.074	-0.689
H16	1.788	1.150	-2.333
C17	-3.091	1.318	0.884
N18	1.685	0.651	-1.469
O19	-2.246	0.157	0.912

Bonds of each atom but hydrogen, with their lengths:
C2: O3 1.205, C6 1.513, O19 1.333
O3: C2 1.205
C4: C5 1.524, O14 1.218, N18 1.347
C5: C4 1.524, H9 1.088, O10 1.413, H13 1.091
C6: C2 1.513, H7 1.095, O10 1.402, H12 1.090
O10: C5 1.413, C6 1.402
O14: C4 1.218
C17: H1 1.087, H8 1.083, H11 1.086, O19 1.436
N18: C4 1.347, H15 1.008, H16 1.003
O19: C2 1.333, C17 1.436

Double bonds: C2=O3, C4=O14

SMILES: COC(=O)COCC(N)=O

Atoms in the order of the SMILES: C17, O19, C2, O3, C6, O10, C5, C4, N18, O14

---

atom	x (Å)	y (Å)	z (Å)
H1	-0.290	-1.285	3.450
C2	-0.244	-0.954	-0.872
O3	2.137	-1.859	2.076
H4	-1.236	0.627	-2.612
C5	0.745	-1.788	-0.110
H6	1.736	-1.727	-0.559
C7	-0.428	-1.673	2.443
O8	0.397	0.019	-1.491
H9	-1.248	2.915	-1.696
H10	-0.470	-2.758	2.453
S11	1.003	-1.160	1.552
H12	-1.386	1.725	-0.404
C13	-0.704	2.141	-1.152
H14	-1.311	-1.246	1.978
C15	-0.353	1.064	-2.151
N16	0.515	2.716	-0.598
S17	-1.851	-1.248	-0.868
O18	1.002	0.273	1.491
H19	0.336	1.447	-2.897
H20	0.292	3.541	-0.059
H21	0.424	-2.822	-0.023
H22	0.934	2.057	0.047

Bonds of each atom but hydrogen, with their lengths:
C2: C5 1.501, O8 1.319, S17 1.634
O3: S11 1.431
C5: C2 1.501, H6 1.090, S11 1.795, H21 1.086
C7: H1 1.088, H10 1.086, S11 1.762, H14 1.085
O8: C2 1.319, C15 1.446
S11: O3 1.431, C5 1.795, C7 1.762, O18 1.434
C13: H9 1.091, H12 1.094, C15 1.510, N16 1.457
C15: H4 1.088, O8 1.446, C13 1.510, H19 1.085
N16: C13 1.457, H20 1.010, H22 1.013
S17: C2 1.634
O18: S11 1.434

Double bonds: C2=S17, O3=S11, S11=O18

SMILES: CS(=O)(=O)CC(=S)OCCN

Atoms in the order of the SMILES: C7, S11, O18, O3, C5, C2, S17, O8, C15, C13, N16